# Calculated conformers (gas phase, atoms numbered as in the SMILES, hydrogens last, ±0.004 eV)

## CC(C)(C)c1cc([N+](=O)[O-])ccc1S(C)(=O)=O

conformer: shape, ΔE (eV)
1: C1-C2-C5-C6 -107°; C6-C7-N8-O9 -178°; C12-C13-S14-C15 -91°, 0.000
2: C1-C2-C5-C6 -101°; C6-C7-N8-O9 1°; C12-C13-S14-C15 22°, 0.099
3: C1-C2-C5-C6 -159°; C6-C7-N8-O9 177°; C12-C13-S14-C15 -114°, 0.193

## CC(C)(C)c1cc([Si](C)(C)C)ccc1OC/C=N/O

1: C1-C2-C5-C6 -119°; C6-C7-Si8-C9 -4°; C13-C14-O15-C16 1°; C14-O15-C16-C17 -180°; O15-C16-C17-N18 125°, 0.000
2: C1-C2-C5-C6 119°; C6-C7-Si8-C9 136°; C13-C14-O15-C16 -3°; C14-O15-C16-C17 -176°; O15-C16-C17-N18 -125°, 0.001
3: C1-C2-C5-C6 0°; C6-C7-Si8-C9 22°; C13-C14-O15-C16 4°; C14-O15-C16-C17 74°; O15-C16-C17-N18 -133°, 0.008
4: C1-C2-C5-C6 0°; C6-C7-Si8-C9 173°; C13-C14-O15-C16 -3°; C14-O15-C16-C17 -77°; O15-C16-C17-N18 -123°, 0.037

## CC(C)(C)c1cc([Si](C)(C)C)ccc1OC/C=N\O

1: C1-C2-C5-C6 0°; C6-C7-Si8-C9 -177°; C13-C14-O15-C16 1°; C14-O15-C16-C17 178°; O15-C16-C17-N18 -179°, 0.000
2: C1-C2-C5-C6 -119°; C6-C7-Si8-C9 15°; C13-C14-O15-C16 1°; C14-O15-C16-C17 179°; O15-C16-C17-N18 -179°, 0.008
3: C1-C2-C5-C6 0°; C6-C7-Si8-C9 175°; C13-C14-O15-C16 -2°; C14-O15-C16-C17 -73°; O15-C16-C17-N18 176°, 0.016
4: C1-C2-C5-C6 -119°; C6-C7-Si8-C9 137°; C13-C14-O15-C16 1°; C14-O15-C16-C17 73°; O15-C16-C17-N18 -174°, 0.024

## CC(C)(C)c1cc([Si](C)(C)C)ccn1

1: C1-C2-C5-C6 0°; C6-C7-Si8-C9 -180°, 0.000
2: C1-C2-C5-C6 -180°; C6-C7-Si8-C9 0°, 0.036
3: C1-C2-C5-C6 180°; C6-C7-Si8-C9 180°, 0.039

## CC(C)(C)c1cc2[nH]ccc2c(S(N)(=O)=O)n1

1: C1-C2-C5-C6 0°; C11-C12-S13-N14 146°; C12-S13-N14-H31 -69°, 0.000
2: C1-C2-C5-C6 -118°; C11-C12-S13-N14 -127°; C12-S13-N14-H31 -102°, 0.081
3: C1-C2-C5-C6 177°; C11-C12-S13-N14 128°; C12-S13-N14-H31 -128°, 0.137

## CC(C)(C)c1cc2cc(/C=N\O)cnc2cn1

1: C1-C2-C5-C6 -122°; C8-C9-C10-N11 1°; C10-N11-O12-H30 180°, 0.000
2: C1-C2-C5-C6 0°; C8-C9-C10-N11 179°; C10-N11-O12-H30 -180°, 0.040
3: C1-C2-C5-C6 -175°; C8-C9-C10-N11 0°; C10-N11-O12-H30 -180°, 0.079
4: C1-C2-C5-C6 -57°; C8-C9-C10-N11 179°; C10-N11-O12-H30 -180°, 0.119